Computed reaction energies (isolated molecules, 298.15 K, ±1.8 to 4 kJ/mol)

{"reaction": "CC(N)=C=O + ClCl (chlorine) → NC(=C=O)CCl + Cl (hydrogen chloride)", "reaction_enthalpy_kj_per_mol": -119, "gibbs_energy_of_reaction_kj_per_mol": -117}
{"reaction": "CC(N)=C=O + C (methane) → CC (ethane) + NC=C=O", "reaction_enthalpy_kj_per_mol": 20, "gibbs_energy_of_reaction_kj_per_mol": 19}
{"reaction": "CC(O)=C=O + C (methane) → CC (ethane) + O=C=CO", "reaction_enthalpy_kj_per_mol": 25, "gibbs_energy_of_reaction_kj_per_mol": 22}
{"reaction": "CC(O)=C=O + ClCl (chlorine) → O=C=C(O)CCl + Cl (hydrogen chloride)", "reaction_enthalpy_kj_per_mol": -120, "gibbs_energy_of_reaction_kj_per_mol": -118}
{"reaction": "CCC(=C=O)CB(O)O + C (methane) → CB(O)O + CCC(C)=C=O", "reaction_enthalpy_kj_per_mol": 7, "gibbs_energy_of_reaction_kj_per_mol": -5}
{"reaction": "CCC(=C=O)CB(O)O + C (methane) → CC (ethane) + CC(=C=O)CB(O)O", "reaction_enthalpy_kj_per_mol": 11, "gibbs_energy_of_reaction_kj_per_mol": 7}
{"reaction": "CCC(=C=O)C[N+](=O)[O-] + C (methane) → CCC(C)=C=O + C[N+](=O)[O-] (nitromethane)", "reaction_enthalpy_kj_per_mol": 15, "gibbs_energy_of_reaction_kj_per_mol": 4}
{"reaction": "CCC(=C=O)C[N+](=O)[O-] + 3 [H][H] (hydrogen) → CCC(=C=O)CN + 2 O (water)", "reaction_enthalpy_kj_per_mol": -435, "gibbs_energy_of_reaction_kj_per_mol": -420}
{"reaction": "CCC(=C=O)Cc1ccc([N+](=O)[O-])cc1 + ClCl (chlorine) → CCC(=C=O)Cc1ccc([N+](=O)[O-])c(Cl)c1 + Cl (hydrogen chloride)", "reaction_enthalpy_kj_per_mol": -93, "gibbs_energy_of_reaction_kj_per_mol": -90}
{"reaction": "CCC(=C=O)Cc1ccc([N+](=O)[O-])cc1 + ClCl (chlorine) → O=C=C(CCCl)Cc1ccc([N+](=O)[O-])cc1 + Cl (hydrogen chloride)", "reaction_enthalpy_kj_per_mol": -119, "gibbs_energy_of_reaction_kj_per_mol": -114}
{"reaction": "CCC(=C=O)c1cccs1 + ClCl (chlorine) → CCC(=C=O)c1cc(Cl)cs1 + Cl (hydrogen chloride)", "reaction_enthalpy_kj_per_mol": -116, "gibbs_energy_of_reaction_kj_per_mol": -113}
{"reaction": "CCC(=C=O)c1cccs1 + O[N+](=O)[O-] (nitric acid) → CCC(=C=O)c1cc([N+](=O)[O-])cs1 + O (water)", "reaction_enthalpy_kj_per_mol": -122, "gibbs_energy_of_reaction_kj_per_mol": -115}
{"reaction": "CCC(=C=O)c1ccncc1 + ClCl (chlorine) → CC(Cl)C(=C=O)c1ccncc1 + Cl (hydrogen chloride)", "reaction_enthalpy_kj_per_mol": -125, "gibbs_energy_of_reaction_kj_per_mol": -122}
{"reaction": "CCC(=C=O)c1ccncc1 + ClCl (chlorine) → O=C=C(CCCl)c1ccncc1 + Cl (hydrogen chloride)", "reaction_enthalpy_kj_per_mol": -117, "gibbs_energy_of_reaction_kj_per_mol": -114}
{"reaction": "CCC(C)=C=O + C (methane) → CC (ethane) + CC(C)=C=O", "reaction_enthalpy_kj_per_mol": 12, "gibbs_energy_of_reaction_kj_per_mol": 10}
{"reaction": "CCC(C)=C=O + C (methane) → CC (ethane) + CCC=C=O", "reaction_enthalpy_kj_per_mol": 14, "gibbs_energy_of_reaction_kj_per_mol": 11}
{"reaction": "CCC(O)=C=O + C (methane) → CCC (propane) + O=C=CO", "reaction_enthalpy_kj_per_mol": 25, "gibbs_energy_of_reaction_kj_per_mol": 20}
{"reaction": "CCC(O)=C=O + ClCl (chlorine) → O=C=C(O)CCCl + Cl (hydrogen chloride)", "reaction_enthalpy_kj_per_mol": -120, "gibbs_energy_of_reaction_kj_per_mol": -116}
{"reaction": "CCCC(=C=O)Oc1ccccc1 + ClCl (chlorine) → CCCC(=C=O)Oc1ccccc1Cl + Cl (hydrogen chloride)", "reaction_enthalpy_kj_per_mol": -112, "gibbs_energy_of_reaction_kj_per_mol": -108}
{"reaction": "CCCC(=C=O)Oc1ccccc1 + O[N+](=O)[O-] (nitric acid) → CCCC(=C=O)Oc1ccc([N+](=O)[O-])cc1 + O (water)", "reaction_enthalpy_kj_per_mol": -130, "gibbs_energy_of_reaction_kj_per_mol": -123}
{"reaction": "CCCC(=C=O)c1ccncc1 + ClCl (chlorine) → CCC(Cl)C(=C=O)c1ccncc1 + Cl (hydrogen chloride)", "reaction_enthalpy_kj_per_mol": -125, "gibbs_energy_of_reaction_kj_per_mol": -122}
{"reaction": "CCCC(=C=O)c1ccncc1 + C (methane) → CCCC (butane) + O=C=Cc1ccncc1", "reaction_enthalpy_kj_per_mol": 16, "gibbs_energy_of_reaction_kj_per_mol": 7}
{"reaction": "CCCC=C=O + ClCl (chlorine) → CCC(Cl)C=C=O + Cl (hydrogen chloride)", "reaction_enthalpy_kj_per_mol": -128, "gibbs_energy_of_reaction_kj_per_mol": -126}
{"reaction": "CCCC=C=O + C (methane) → CC (ethane) + CCC=C=O", "reaction_enthalpy_kj_per_mol": 12, "gibbs_energy_of_reaction_kj_per_mol": 8}